## Bond lengths and angles, calculated (gas phase, atoms numbered as in the SMILES, hydrogens last)

### O=C(N[C@@H]1C[C@@H](CCO)[C@H]2C[C@H]21)c1ocnc1Cl

bond      length (Å)
O1=C2     1.218
C2-N3     1.350
N3-C4     1.457
C4-C5     1.535
C5-C6     1.537
C6-C7     1.522
C7-C8     1.518
C8-O9     1.421
C6-C10    1.519
C10-C11   1.503
C11-C12   1.502
C2-C13    1.483
C13:O14   1.366
O14:C15   1.340
C15:N16   1.294
N16:C17   1.375
C17-Cl18  1.703
C12-C4    1.511
C17:C13   1.362
C12-C10   1.511
N3-H19    1.006
C4-H20    1.089
C5-H21    1.088
C5-H22    1.091
C6-H23    1.093
C7-H24    1.095
C7-H25    1.094
C8-H26    1.093
C8-H27    1.089
O9-H28    0.959
C10-H29   1.080
C11-H30   1.079
C11-H31   1.080
C12-H32   1.081
C15-H33   1.075

angle       value (degrees)
O1-C2-N3    124.1
O1-C2-C13   120.9
N3-C2-C13   115.1
C2-N3-C4    121.1
N3-C4-C5    111.4
N3-C4-C12   107.5
C5-C4-C12   104.3
C4-C5-C6    105.2
C5-C6-C7    112.9
C5-C6-C10   104.0
C7-C6-C10   114.5
C6-C7-C8    113.5
C7-C8-O9    112.9
C6-C10-C11  116.3

### CC(=O)NCO[C@@H]1CCCCC[C@@H]1NC(=O)N1C[C@@H](F)CC[C@@H]1Cl

bond      length (Å)
C1-C2     1.505
C2=O3     1.223
C2-N4     1.358
N4-C5     1.434
C5-O6     1.411
O6-C7     1.434
C7-C8     1.521
C8-C9     1.523
C9-C10    1.527
C10-C11   1.529
C11-C12   1.529
C12-C13   1.530
C13-N14   1.459
N14-C15   1.358
C15=O16   1.221
C15-N17   1.402
N17-C18   1.456
C18-C19   1.513
C19-F20   1.395
C19-C21   1.511
C21-C22   1.521
C22-C23   1.512
C23-Cl24  1.868
C13-C7    1.535
C23-N17   1.412
C1-H25    1.087
C1-H26    1.086
C1-H27    1.089
N4-H28    1.004
C5-H29    1.092
C5-H30    1.089
C7-H31    1.093
C8-H32    1.092
C8-H33    1.093
C9-H34    1.093
C9-H35    1.092
C10-H36   1.091
C10-H37   1.094
C11-H38   1.091
C11-H39   1.091
C12-H40   1.092
C12-H41   1.092
C13-H42   1.090
N14-H43   1.012
C18-H44   1.095
C18-H45   1.087
C19-H46   1.090
C21-H47   1.091
C21-H48   1.089
C22-H49   1.088
C22-H50   1.091
C23-H51   1.082

angle        value (degrees)
C1-C2-O3     121.5
C1-C2-N4     116.1
O3-C2-N4     122.5
C2-N4-C5     121.4
N4-C5-O6     109.4
C5-O6-C7     114.5
O6-C7-C8     110.3
O6-C7-C13    110.4
C8-C7-C13    113.9
C7-C8-C9     117.1
C8-C9-C10    115.4
C9-C10-C11   112.5
C10-C11-C12  116.2
C11-C12-C13  117.4

### CC(=O)NCO[C@@H]1CCCCC[C@@H]1NC(=O)N1C[C@H](F)CC[C@H]1Cl

bond      length (Å)
C1-C2     1.505
C2=O3     1.224
C2-N4     1.356
N4-C5     1.434
C5-O6     1.412
O6-C7     1.433
C7-C8     1.521
C8-C9     1.523
C9-C10    1.527
C10-C11   1.529
C11-C12   1.530
C12-C13   1.531
C13-N14   1.457
N14-C15   1.355
C15=O16   1.221
C15-N17   1.408
N17-C18   1.460
C18-C19   1.510
C19-F20   1.396
C19-C21   1.511
C21-C22   1.519
C22-C23   1.516
C23-Cl24  1.873
C13-C7    1.534
C23-N17   1.409
C1-H25    1.087
C1-H26    1.086
C1-H27    1.089
N4-H28    1.004
C5-H29    1.088
C5-H30    1.092
C7-H31    1.094
C8-H32    1.093
C8-H33    1.092
C9-H34    1.092
C9-H35    1.092
C10-H36   1.091
C10-H37   1.094
C11-H38   1.091
C11-H39   1.091
C12-H40   1.091
C12-H41   1.092
C13-H42   1.089
N14-H43   1.009
C18-H44   1.095
C18-H45   1.084
C19-H46   1.090
C21-H47   1.091
C21-H48   1.089
C22-H49   1.092
C22-H50   1.087
C23-H51   1.081

angle        value (degrees)
C1-C2-O3     121.5
C1-C2-N4     115.8
O3-C2-N4     122.7
C2-N4-C5     122.1
N4-C5-O6     109.8
C5-O6-C7     114.6
O6-C7-C8     110.0
O6-C7-C13    110.7
C8-C7-C13    113.8
C7-C8-C9     117.0
C8-C9-C10    115.4
C9-C10-C11   112.6
C10-C11-C12  116.2
C11-C12-C13  117.4

### C#CCNC(=O)c1cccc(F)c1

bond     length (Å)
C1#C2    1.204
C2-C3    1.460
C3-N4    1.452
N4-C5    1.357
C5=O6    1.220
C5-C7    1.497
C7:C8    1.394
C8:C9    1.390
C9:C10   1.389
C10:C11  1.385
C11-F12  1.341
C11:C13  1.380
C13:C7   1.393
C1-H14   1.062
C3-H15   1.089
C3-H16   1.092
N4-H17   1.003
C8-H18   1.081
C9-H19   1.080
C10-H20  1.079
C13-H21  1.079

angle        value (degrees)
C1-C2-C3     179.0
C2-C3-N4     110.0
C3-N4-C5     119.1
N4-C5-O6     121.7
N4-C5-C7     116.3
O6-C5-C7     122.0
C5-C7-C8     123.1
C5-C7-C13    116.7
C8-C7-C13    120.1
C7-C8-C9     120.0
C8-C9-C10    120.4
C9-C10-C11   118.3
C10-C11-F12  118.5
C10-C11-C13  122.6